Bond lengths and angles (calculated, isolated molecules, atoms numbered as in the SMILES, hydrogens last):

COC(=O)[C@H]1CC[C@@H]2OCCCC[C@@H]2C1:

{"bond": "C1-O2", "length_angstrom": 1.431}
{"bond": "O2-C3", "length_angstrom": 1.346}
{"bond": "C3=O4", "length_angstrom": 1.205}
{"bond": "C3-C5", "length_angstrom": 1.507}
{"bond": "C5-C6", "length_angstrom": 1.534}
{"bond": "C6-C7", "length_angstrom": 1.523}
{"bond": "C7-C8", "length_angstrom": 1.517}
{"bond": "C8-O9", "length_angstrom": 1.418}
{"bond": "O9-C10", "length_angstrom": 1.415}
{"bond": "C10-C11", "length_angstrom": 1.547}
{"bond": "C11-C12", "length_angstrom": 1.526}
{"bond": "C12-C13", "length_angstrom": 1.536}
{"bond": "C13-C14", "length_angstrom": 1.531}
{"bond": "C14-C15", "length_angstrom": 1.532}
{"bond": "C15-C5", "length_angstrom": 1.524}
{"bond": "C14-C8", "length_angstrom": 1.531}

{"angle": "C1-O2-C3", "value_degrees": 114.4}
{"angle": "O2-C3-O4", "value_degrees": 123.1}
{"angle": "O2-C3-C5", "value_degrees": 111.2}
{"angle": "O4-C3-C5", "value_degrees": 125.7}
{"angle": "C3-C5-C6", "value_degrees": 109.3}
{"angle": "C3-C5-C15", "value_degrees": 111.0}
{"angle": "C6-C5-C15", "value_degrees": 110.2}
{"angle": "C5-C6-C7", "value_degrees": 110.3}
{"angle": "C6-C7-C8", "value_degrees": 111.4}
{"angle": "C7-C8-O9", "value_degrees": 106.2}
{"angle": "C7-C8-C14", "value_degrees": 112.3}
{"angle": "O9-C8-C14", "value_degrees": 113.6}
{"angle": "C8-O9-C10", "value_degrees": 114.8}
{"angle": "O9-C10-C11", "value_degrees": 113.3}

COC(=O)[C@H]1CCC[C@@H](B(O)O)C1:

{"bond": "C1-O2", "length_angstrom": 1.431}
{"bond": "O2-C3", "length_angstrom": 1.346}
{"bond": "C3=O4", "length_angstrom": 1.206}
{"bond": "C3-C5", "length_angstrom": 1.507}
{"bond": "C5-C6", "length_angstrom": 1.530}
{"bond": "C6-C7", "length_angstrom": 1.524}
{"bond": "C7-C8", "length_angstrom": 1.524}
{"bond": "C8-C9", "length_angstrom": 1.536}
{"bond": "C9-B10", "length_angstrom": 1.580}
{"bond": "B10-O11", "length_angstrom": 1.362}
{"bond": "B10-O12", "length_angstrom": 1.368}
{"bond": "C9-C13", "length_angstrom": 1.530}
{"bond": "C13-C5", "length_angstrom": 1.533}

{"angle": "C1-O2-C3", "value_degrees": 114.4}
{"angle": "O2-C3-O4", "value_degrees": 122.9}
{"angle": "O2-C3-C5", "value_degrees": 111.8}
{"angle": "O4-C3-C5", "value_degrees": 125.3}
{"angle": "C3-C5-C6", "value_degrees": 112.3}
{"angle": "C3-C5-C13", "value_degrees": 110.6}
{"angle": "C6-C5-C13", "value_degrees": 110.5}
{"angle": "C5-C6-C7", "value_degrees": 110.4}
{"angle": "C6-C7-C8", "value_degrees": 111.2}
{"angle": "C7-C8-C9", "value_degrees": 111.6}
{"angle": "C8-C9-B10", "value_degrees": 111.4}
{"angle": "C8-C9-C13", "value_degrees": 110.3}
{"angle": "B10-C9-C13", "value_degrees": 113.8}
{"angle": "C9-B10-O11", "value_degrees": 118.3}

COC(=O)[C@H]1CCC[C@H](C(=O)N[C@H]2CC[C@H]3[C@@H](C2)C[C@H]3O)N1C=O:

{"bond": "C1-O2", "length_angstrom": 1.435}
{"bond": "O2-C3", "length_angstrom": 1.339}
{"bond": "C3=O4", "length_angstrom": 1.202}
{"bond": "C3-C5", "length_angstrom": 1.526}
{"bond": "C5-C6", "length_angstrom": 1.527}
{"bond": "C6-C7", "length_angstrom": 1.529}
{"bond": "C7-C8", "length_angstrom": 1.539}
{"bond": "C8-C9", "length_angstrom": 1.521}
{"bond": "C9-C10", "length_angstrom": 1.536}
{"bond": "C10=O11", "length_angstrom": 1.224}
{"bond": "C10-N12", "length_angstrom": 1.347}
{"bond": "N12-C13", "length_angstrom": 1.452}
{"bond": "C13-C14", "length_angstrom": 1.521}
{"bond": "C14-C15", "length_angstrom": 1.524}
{"bond": "C15-C16", "length_angstrom": 1.527}
{"bond": "C16-C17", "length_angstrom": 1.554}
{"bond": "C17-C18", "length_angstrom": 1.518}
{"bond": "C17-C19", "length_angstrom": 1.548}
{"bond": "C19-C20", "length_angstrom": 1.530}
{"bond": "C20-O21", "length_angstrom": 1.409}
{"bond": "C9-N22", "length_angstrom": 1.469}
{"bond": "N22-C23", "length_angstrom": 1.348}
{"bond": "C23=O24", "length_angstrom": 1.222}
{"bond": "N22-C5", "length_angstrom": 1.450}
{"bond": "C18-C13", "length_angstrom": 1.527}
{"bond": "C20-C16", "length_angstrom": 1.551}

{"angle": "C1-O2-C3", "value_degrees": 114.4}
{"angle": "O2-C3-O4", "value_degrees": 124.2}
{"angle": "O2-C3-C5", "value_degrees": 110.3}
{"angle": "O4-C3-C5", "value_degrees": 125.5}
{"angle": "C3-C5-C6", "value_degrees": 111.8}
{"angle": "C3-C5-N22", "value_degrees": 111.3}
{"angle": "C6-C5-N22", "value_degrees": 109.3}
{"angle": "C5-C6-C7", "value_degrees": 111.0}
{"angle": "C6-C7-C8", "value_degrees": 112.2}
{"angle": "C7-C8-C9", "value_degrees": 114.0}
{"angle": "C8-C9-C10", "value_degrees": 112.3}
{"angle": "C8-C9-N22", "value_degrees": 110.6}
{"angle": "C10-C9-N22", "value_degrees": 110.4}
{"angle": "C9-C10-O11", "value_degrees": 122.3}

COC(=O)[C@H]1CCC[C@H](C(=O)N[C@H]2CC[C@@H]3[C@H](C2)C[C@H]3O)N1C=O:

{"bond": "C1-O2", "length_angstrom": 1.435}
{"bond": "O2-C3", "length_angstrom": 1.338}
{"bond": "C3=O4", "length_angstrom": 1.203}
{"bond": "C3-C5", "length_angstrom": 1.517}
{"bond": "C5-C6", "length_angstrom": 1.532}
{"bond": "C6-C7", "length_angstrom": 1.520}
{"bond": "C7-C8", "length_angstrom": 1.522}
{"bond": "C8-C9", "length_angstrom": 1.521}
{"bond": "C9-C10", "length_angstrom": 1.537}
{"bond": "C10=O11", "length_angstrom": 1.223}
{"bond": "C10-N12", "length_angstrom": 1.348}
{"bond": "N12-C13", "length_angstrom": 1.452}
{"bond": "C13-C14", "length_angstrom": 1.526}
{"bond": "C14-C15", "length_angstrom": 1.525}
{"bond": "C15-C16", "length_angstrom": 1.517}
{"bond": "C16-C17", "length_angstrom": 1.553}
{"bond": "C17-C18", "length_angstrom": 1.528}
{"bond": "C17-C19", "length_angstrom": 1.548}
{"bond": "C19-C20", "length_angstrom": 1.532}
{"bond": "C20-O21", "length_angstrom": 1.410}
{"bond": "C9-N22", "length_angstrom": 1.469}
{"bond": "N22-C23", "length_angstrom": 1.357}
{"bond": "C23=O24", "length_angstrom": 1.223}
{"bond": "N22-C5", "length_angstrom": 1.461}
{"bond": "C18-C13", "length_angstrom": 1.522}
{"bond": "C20-C16", "length_angstrom": 1.542}

{"angle": "C1-O2-C3", "value_degrees": 114.4}
{"angle": "O2-C3-O4", "value_degrees": 124.1}
{"angle": "O2-C3-C5", "value_degrees": 110.3}
{"angle": "O4-C3-C5", "value_degrees": 125.5}
{"angle": "C3-C5-C6", "value_degrees": 106.5}
{"angle": "C3-C5-N22", "value_degrees": 112.9}
{"angle": "C6-C5-N22", "value_degrees": 110.5}
{"angle": "C5-C6-C7", "value_degrees": 110.9}
{"angle": "C6-C7-C8", "value_degrees": 109.7}
{"angle": "C7-C8-C9", "value_degrees": 113.0}
{"angle": "C8-C9-C10", "value_degrees": 112.8}
{"angle": "C8-C9-N22", "value_degrees": 111.4}
{"angle": "C10-C9-N22", "value_degrees": 109.7}
{"angle": "C9-C10-O11", "value_degrees": 122.9}

COC(=O)[C@H]1CCC[C@H]([C@H](CCO)Cc2nnon2)C1:

{"bond": "C1-O2", "length_angstrom": 1.433}
{"bond": "O2-C3", "length_angstrom": 1.342}
{"bond": "C3=O4", "length_angstrom": 1.206}
{"bond": "C3-C5", "length_angstrom": 1.518}
{"bond": "C5-C6", "length_angstrom": 1.527}
{"bond": "C6-C7", "length_angstrom": 1.526}
{"bond": "C7-C8", "length_angstrom": 1.526}
{"bond": "C8-C9", "length_angstrom": 1.529}
{"bond": "C9-C10", "length_angstrom": 1.537}
{"bond": "C10-C11", "length_angstrom": 1.534}
{"bond": "C11-C12", "length_angstrom": 1.514}
{"bond": "C12-O13", "length_angstrom": 1.424}
{"bond": "C10-C14", "length_angstrom": 1.538}
{"bond": "C14-C15", "length_angstrom": 1.483}
{"bond": "C15:N16", "length_angstrom": 1.388}
{"bond": "N16:N17", "length_angstrom": 1.253}
{"bond": "N17:O18", "length_angstrom": 1.390}
{"bond": "O18:N19", "length_angstrom": 1.361}
{"bond": "C9-C20", "length_angstrom": 1.529}
{"bond": "C20-C5", "length_angstrom": 1.532}
{"bond": "N19:C15", "length_angstrom": 1.299}

{"angle": "C1-O2-C3", "value_degrees": 114.7}
{"angle": "O2-C3-O4", "value_degrees": 123.1}
{"angle": "O2-C3-C5", "value_degrees": 111.6}
{"angle": "O4-C3-C5", "value_degrees": 125.3}
{"angle": "C3-C5-C6", "value_degrees": 111.0}
{"angle": "C3-C5-C20", "value_degrees": 111.9}
{"angle": "C6-C5-C20", "value_degrees": 110.9}
{"angle": "C5-C6-C7", "value_degrees": 111.7}
{"angle": "C6-C7-C8", "value_degrees": 111.6}
{"angle": "C7-C8-C9", "value_degrees": 111.1}
{"angle": "C8-C9-C10", "value_degrees": 112.6}
{"angle": "C8-C9-C20", "value_degrees": 109.7}
{"angle": "C10-C9-C20", "value_degrees": 113.3}
{"angle": "C9-C10-C11", "value_degrees": 112.9}

COC(=O)[C@H]1CCC[C@H]([C@@H](CCO)Cc2nnon2)C1:

{"bond": "C1-O2", "length_angstrom": 1.433}
{"bond": "O2-C3", "length_angstrom": 1.346}
{"bond": "C3=O4", "length_angstrom": 1.204}
{"bond": "C3-C5", "length_angstrom": 1.517}
{"bond": "C5-C6", "length_angstrom": 1.527}
{"bond": "C6-C7", "length_angstrom": 1.526}
{"bond": "C7-C8", "length_angstrom": 1.526}
{"bond": "C8-C9", "length_angstrom": 1.529}
{"bond": "C9-C10", "length_angstrom": 1.538}
{"bond": "C10-C11", "length_angstrom": 1.531}
{"bond": "C11-C12", "length_angstrom": 1.519}
{"bond": "C12-O13", "length_angstrom": 1.421}
{"bond": "C10-C14", "length_angstrom": 1.537}
{"bond": "C14-C15", "length_angstrom": 1.483}
{"bond": "C15:N16", "length_angstrom": 1.386}
{"bond": "N16:N17", "length_angstrom": 1.254}
{"bond": "N17:O18", "length_angstrom": 1.389}
{"bond": "O18:N19", "length_angstrom": 1.359}
{"bond": "C9-C20", "length_angstrom": 1.529}
{"bond": "C20-C5", "length_angstrom": 1.533}
{"bond": "N19:C15", "length_angstrom": 1.298}

{"angle": "C1-O2-C3", "value_degrees": 114.4}
{"angle": "O2-C3-O4", "value_degrees": 122.7}
{"angle": "O2-C3-C5", "value_degrees": 111.8}
{"angle": "O4-C3-C5", "value_degrees": 125.4}
{"angle": "C3-C5-C6", "value_degrees": 110.8}
{"angle": "C3-C5-C20", "value_degrees": 112.2}
{"angle": "C6-C5-C20", "value_degrees": 111.1}
{"angle": "C5-C6-C7", "value_degrees": 111.8}
{"angle": "C6-C7-C8", "value_degrees": 111.2}
{"angle": "C7-C8-C9", "value_degrees": 110.9}
{"angle": "C8-C9-C10", "value_degrees": 113.1}
{"angle": "C8-C9-C20", "value_degrees": 109.5}
{"angle": "C10-C9-C20", "value_degrees": 113.9}
{"angle": "C9-C10-C11", "value_degrees": 113.4}